Electron affinities of radicals (calculated, gas phase, 298.15 K, ±2 kJ/mol)

| radical | anion | electron affinity (kJ/mol) |
| --- | --- | --- |
| N#Cc1ncc([NH])cn1 | N#Cc1ncc([NH-])cn1 | 287.7 |
| N#Cc1ncc([O])cn1 | N#Cc1ncc([O-])cn1 | 353.7 |
| N#Cc1ncc([S])cn1 | N#Cc1ncc([S-])cn1 | 338.7 |
| [NH]Cc1cnc(F)nc1 | [NH-]Cc1cnc(F)nc1 | 148.2 |
| [NH]Cc1cncnc1 | [NH-]Cc1cncnc1 | 137.6 |
| [NH]Cc1ncc(N)cn1 | [NH-]Cc1ncc(N)cn1 | 81.1 |
| [NH]c1cnc(CN)nc1 | [NH-]c1cnc(CN)nc1 | 211.7 |